## Tautomers, computed (gas phase, 298.15 K, machine-learned potential, ±1.7 kJ/mol)

tautomer A: tautomer B; ΔH (A to B) (kJ/mol); ΔG (A to B) (kJ/mol)
- CN=NCC=O: CNN=CC=O; -25; -21
- CN=NCC=O: CN=NC=CO; -8; -2
- NC(=O)c1nc(O)cs1: N=C(O)C1=NC(=O)CS1; 58; 59
- NC(=O)c1nc(O)cs1: NC(=O)C1=NC(=O)CS1; 9; 8
- NC(=O)c1nc(O)cs1: N=C(O)c1nc(O)cs1; 55; 57